Geometry, calculated (isolated molecules, Å, at the energy minimum)

28
C11H14O3
C 2.161 0.324 -3.366
H -2.604 -3.059 1.050
H 2.448 -0.054 -4.336
H -2.228 0.523 2.013
H -0.231 2.298 1.741
O 0.754 -0.616 1.505
H -1.206 0.239 3.409
C 2.661 1.627 -1.398
O -1.643 -1.590 -0.059
C -2.423 -1.982 1.062
H -0.410 0.175 -1.163
C -0.083 1.554 0.956
H 3.992 1.406 -3.052
C -1.795 -1.570 2.383
H -0.901 -2.166 2.575
H -2.505 -1.780 3.184
H -3.382 -1.482 0.931
C -0.152 0.179 1.594
C 1.418 1.293 -0.862
C 3.027 1.143 -2.643
H -0.918 1.652 0.254
H -0.757 -1.947 0.052
H 3.319 2.264 -0.825
C -1.412 -0.097 2.389
C 0.546 0.472 -1.567
C 0.929 -0.005 -2.821
O 1.148 1.845 0.361
H 0.248 -0.645 -3.364
SMILES: O=C(CCCO)COc1ccccc1